## Bond lengths and angles of NCOC(=O)[C@@H](O)C1CC1, computed (gas phase, atoms numbered as in the SMILES, hydrogens last)

bond,length (Å)
N1-C2,1.411
C2-O3,1.467
O3-C4,1.328
C4=O5,1.210
C4-C6,1.516
C6-O7,1.404
C6-C8,1.515
C8-C9,1.497
C9-C10,1.505
C10-C8,1.500

angle,value (degrees)
N1-C2-O3,110.7
C2-O3-C4,115.0
O3-C4-O5,124.6
O3-C4-C6,112.8
O5-C4-C6,122.6
C4-C6-O7,108.8
C4-C6-C8,109.5
O7-C6-C8,111.9
C6-C8-C9,119.3
C6-C8-C10,119.3
C9-C8-C10,60.3
C8-C9-C10,60.0
C9-C10-C8,59.8